# Computed enthalpies of homolysis of NS(=O)(=O)c1cncs1 (gas phase, 298.15 K, ±2 kJ/mol)

| bond | radicals formed | enthalpy of homolysis (kJ/mol) |
| --- | --- | --- |
| C-H | NS(=O)(=O)c1[c]ncs1 + hydrogen atom ([H]) | 486.2 |
| C-H | NS(=O)(=O)c1cn[c]s1 + hydrogen atom ([H]) | 467.2 |
| N-H | [NH]S(=O)(=O)c1cncs1 + hydrogen atom ([H]) | 445.8 |
| C-S | N[S](=O)=O + [c]1cncs1 | 364.7 |
| N-S | amino radical ([NH2]) + O=[S](=O)c1cncs1 | 326.0 |